# Calculated geometry (isolated molecules, Å, at the energy minimum)

15
C4H6BrNO3
Br 3.2040 0.2702 -0.4474
O -1.3259 0.8020 0.3420
H -2.8623 1.0342 -1.0369
O -0.3905 0.4751 -1.6742
H 1.1148 -1.7853 2.8547
C -0.4196 0.2882 -0.4822
H -2.9625 1.9634 0.4861
C -2.3096 1.6188 -0.3065
C 0.5955 -0.5691 0.2021
H -1.8312 2.4567 -0.8061
N 0.3870 -0.8567 1.4336
H 1.4979 -1.0574 -1.6578
H 2.1481 -1.9673 -0.2482
C 1.7548 -1.0255 -0.6069
O 1.3994 -1.6472 1.9477
SMILES: COC(=O)/C(CBr)=N/O

21
C10H8Cl2O
C -0.2527 1.6023 0.6845
O -1.1901 -2.0565 -1.9509
C 0.4491 1.8546 1.8587
H -1.6325 0.9687 -1.4390
C 0.6260 0.8260 2.7719
H 0.9541 0.4665 -1.8867
H 0.9952 -2.3171 -3.1979
Cl 1.4977 1.1272 4.2363
H -0.3959 2.4033 -0.0293
C -1.5139 0.0481 -0.8645
H -2.4982 -0.3735 -0.6704
C -0.7432 -0.9564 -1.7004
H 0.2633 -1.2302 3.2544
C -0.7778 0.3405 0.4189
C 1.3346 -1.3311 -2.9175
C -0.5834 -0.6780 1.3536
C 0.1141 -0.4431 2.5304
H 0.8534 2.8342 2.0656
Cl 2.8852 -0.9054 -3.5082
C 0.5963 -0.5146 -2.1672
H -0.9813 -1.6655 1.1577
SMILES: O=C(/C=C/Cl)Cc1ccc(Cl)cc1

21
C10H8Cl2O
H -0.5080 0.6467 -2.2879
H 0.6418 -1.3427 -1.6816
H -0.0141 -3.0927 1.7280
H 0.4143 2.6133 2.1488
H 2.2017 -0.7894 -1.0537
Cl -1.2905 4.3644 0.7076
Cl -1.8843 -1.9705 -1.2439
O 2.1308 -2.1643 0.9632
C 1.1495 -0.9336 -0.8103
C -0.3011 1.0727 -1.3153
C 0.7717 0.9517 0.8261
H -1.4907 2.8329 -1.6720
C -0.8573 2.3007 -0.9780
C 1.1166 -1.9172 0.3372
H 1.4148 0.4388 1.5296
C -0.5946 2.8398 0.2732
C -0.1394 -2.5658 0.7905
C -1.3552 -2.6473 0.2428
C 0.2179 2.1757 1.1815
C 0.5174 0.3843 -0.4226
H -2.1412 -3.1975 0.7366
SMILES: O=C(/C=C\Cl)Cc1ccc(Cl)cc1

37
C14H21NO
H -2.1236 0.3871 3.2263
H -1.7272 0.5728 -2.3270
H -0.7172 -1.1721 -0.0247
C 1.9027 -1.1229 -0.8848
O 1.0218 0.9076 0.1871
C -2.1005 0.5729 2.1532
C -0.8369 2.2135 -0.0956
H -1.6259 4.2526 -0.6956
C 3.9199 0.1159 -0.4063
H -0.2118 1.3397 2.3023
C -2.8243 -1.0535 -1.3368
H 3.8839 -2.0026 -0.7661
H -3.7408 -0.9090 -1.9039
H 1.3561 -0.6091 -1.6741
H -2.4896 -1.5037 1.6627
H 3.6367 -1.0722 -2.2382
C -0.3803 0.8793 0.3446
C 3.4140 -1.1049 -1.1730
C -2.6181 -0.2153 -0.0576
H 3.1164 0.9397 1.4848
H 3.6590 1.0314 -0.9404
C 1.7062 -0.3293 0.4284
C -1.5141 -0.3897 -1.8629
H -0.8582 -0.9749 -2.5026
C -1.1270 -0.2246 -0.3829
N -0.6815 0.6220 1.7631
H -2.9957 0.7887 -0.2774
H 1.1606 -0.8853 1.1886
C -1.2694 3.2940 -0.4107
C -2.8720 -0.5155 1.3980
H -2.6006 1.5339 1.9706
H 4.9972 0.1085 -0.2487
H -3.9263 -0.4659 1.6751
C 3.1182 0.0298 0.8890
H 3.5095 -0.7860 1.5017
H -2.6680 -2.1166 -1.1521
H 1.5068 -2.1360 -0.8138
SMILES: C#C[C@@]1(OC2CCCC2)NCC[C@@H]2CC[C@H]21